Dissociation curves (computed, isolated molecules, molecules kept rigid in the shapes that they have in contact, zero with the same shapes far apart, from a machine-learned potential, ±0.1 kcal/mol)

CO[C@@H](C)CN and C=O (formaldehyde), O···C:

distance (Å)  interaction energy (kcal/mol)
2.35          -2.0
2.55          -3.9
2.75          -4.3
2.95          -4.1
3.15          -3.6
3.45          -2.7
3.75          -2.0
4.25          -1.2
4.75          -0.8
5.75          -0.3
6.75          -0.2
8.75          -0.1

O (water) and C=O (formaldehyde), H···O:

distance (Å)  interaction energy (kcal/mol)
1.59          -1.0
1.79          -4.7
1.99          -5.5
2.19          -5.1
2.39          -4.4
2.69          -3.2
2.99          -2.4
3.49          -1.4
3.99          -0.9
4.99          -0.4
5.99          -0.2
7.99          -0.1

C/C=C/CC and OC=O, C···H:

distance (Å)  interaction energy (kcal/mol)
1.88          -3.0
2.08          -5.4
2.28          -6.0
2.48          -5.7
2.68          -5.0
2.98          -3.8
3.28          -2.8
3.78          -1.6
4.28          -0.9
5.28          -0.3
6.28          -0.1
8.28          0.0

C[C@@H](Br)[N+](=O)[O-] and CF (fluoromethane), N···F:

distance (Å)  interaction energy (kcal/mol)
2.41          -2.7
2.61          -4.9
2.81          -5.4
3.01          -5.1
3.21          -4.6
3.51          -3.7
3.81          -2.9
4.31          -1.9
4.81          -1.3
5.81          -0.7
6.81          -0.4
8.81          -0.2

C=C(C)SC and S (hydrogen sulfide), S···S:

distance (Å)  interaction energy (kcal/mol)
3.47          -1.9
3.67          -3.6
3.87          -3.9
4.07          -3.7
4.27          -3.3
4.57          -2.5
4.87          -1.9
5.37          -1.1
5.87          -0.7
6.87          -0.3
7.87          -0.1
9.87          0.0

N=C(N)CO and COC=O (methyl formate), H···O:

distance (Å)  interaction energy (kcal/mol)
1.55          -4.3
1.75          -8.7
1.95          -9.7
2.15          -9.2
2.35          -8.1
2.65          -6.3
2.95          -4.8
3.45          -2.9
3.95          -1.8
4.95          -0.8
5.95          -0.3
7.95          -0.1